# Enthalpies of isomers (calculated, isolated molecules, 298.15 K)

## C12H13NO3S (±3 kJ/mol)

| isomer | relative enthalpy (kJ/mol) |
| --- | --- |
| CS(=O)(=O)c1cc(-c2ccccc2)oc1CN | 114 |
| C=C/C=C(\C(=O)c1ccc(N)cc1)S(C)(=O)=O | 148 |
| C=C/C=C(/C(=O)S(C)(=O)=O)c1ccc(N)cc1 | 170 |
| C#Cc1cc(S)c(CO)c(C[C@@H](C)[N+](=O)[O-])c1 | 436 |
| Cc1ccc([C@@H]2C(=O)NC(=O)[C@H]2[S@](C)=O)cc1 | 0 |

## C4H8OS2 (±1.4 kJ/mol)

| isomer | relative enthalpy (kJ/mol) |
| --- | --- |
| CC(=S)C[S@@](C)=O | 70 |
| S[C@@H]1CO[C@@H](S)C1 | 0 |

## C8H16O (±0.8 kJ/mol)

| isomer | relative enthalpy (kJ/mol) |
| --- | --- |
| CC(C)(C)C/C=C/CO | 0 |
| CC(C)(C)C/C=C\CO | 6 |

## C6H6N2O (±0.8 kJ/mol)

| isomer | relative enthalpy (kJ/mol) |
| --- | --- |
| C=C[C@@H]1NC(=O)[C@H]1C#N | 0 |
| C=C[C@@H]1NC(=O)[C@@H]1C#N | 0 |